Conformers (calculated, gas phase, atoms numbered as in the SMILES, hydrogens last, ±0.4 kJ/mol):

COC(=O)[C@@H]1C[C@@H]2CCS[C@@H]2C1:

{"conformer": "1", "shape": "C1-O2-C3-O4 5°; O2-C3-C5-C6 168°", "relative_energy_kj_per_mol": 0.00}
{"conformer": "2", "shape": "C1-O2-C3-O4 1°; O2-C3-C5-C6 -143°", "relative_energy_kj_per_mol": 5.74}
{"conformer": "3", "shape": "C1-O2-C3-O4 -5°; O2-C3-C5-C6 -14°", "relative_energy_kj_per_mol": 7.96}
{"conformer": "4", "shape": "C1-O2-C3-O4 1°; O2-C3-C5-C6 -148°", "relative_energy_kj_per_mol": 8.83}

CP(C)[SiH2]CC#N:

{"conformer": "1", "shape": "C1-P2-Si4-C5 -177°; P2-Si4-C5-C6 -59°", "relative_energy_kj_per_mol": 0.00}
{"conformer": "2", "shape": "C1-P2-Si4-C5 31°; P2-Si4-C5-C6 55°", "relative_energy_kj_per_mol": 1.48}
{"conformer": "3", "shape": "C1-P2-Si4-C5 -177°; P2-Si4-C5-C6 180°", "relative_energy_kj_per_mol": 4.27}
{"conformer": "4", "shape": "C1-P2-Si4-C5 50°; P2-Si4-C5-C6 180°", "relative_energy_kj_per_mol": 5.49}
{"conformer": "5", "shape": "C1-P2-Si4-C5 174°; P2-Si4-C5-C6 63°", "relative_energy_kj_per_mol": 6.20}

NCC/C=C/c1cccc(C=O)c1:

{"conformer": "1", "shape": "H14-N1-C2-C3 180°; N1-C2-C3-C4 -66°; C2-C3-C4-C5 111°; C4-C5-C6-C7 -172°; C9-C10-C11-O12 180°", "relative_energy_kj_per_mol": 0.00}
{"conformer": "2", "shape": "H14-N1-C2-C3 62°; N1-C2-C3-C4 -66°; C2-C3-C4-C5 112°; C4-C5-C6-C7 166°; C9-C10-C11-O12 -1°", "relative_energy_kj_per_mol": 0.38}
{"conformer": "3", "shape": "H14-N1-C2-C3 179°; N1-C2-C3-C4 -66°; C2-C3-C4-C5 112°; C4-C5-C6-C7 -15°; C9-C10-C11-O12 180°", "relative_energy_kj_per_mol": 0.71}
{"conformer": "4", "shape": "H14-N1-C2-C3 62°; N1-C2-C3-C4 65°; C2-C3-C4-C5 -111°; C4-C5-C6-C7 -10°; C9-C10-C11-O12 -180°", "relative_energy_kj_per_mol": 1.18}
{"conformer": "5", "shape": "H14-N1-C2-C3 62°; N1-C2-C3-C4 65°; C2-C3-C4-C5 -110°; C4-C5-C6-C7 169°; C9-C10-C11-O12 179°", "relative_energy_kj_per_mol": 1.31}

c1ccc(CSC2CCCCC2)cc1:

{"conformer": "1", "shape": "C3-C4-C5-S6 -66°; C4-C5-S6-C7 -56°; C5-S6-C7-C8 -68°; S6 on C7 equatorial", "relative_energy_kj_per_mol": 0.00}
{"conformer": "2", "shape": "C3-C4-C5-S6 -70°; C4-C5-S6-C7 -59°; C5-S6-C7-C8 -144°; S6 on C7 equatorial", "relative_energy_kj_per_mol": 3.72}
{"conformer": "3", "shape": "C3-C4-C5-S6 -124°; C4-C5-S6-C7 64°; C5-S6-C7-C8 48°; S6 on C7 equatorial", "relative_energy_kj_per_mol": 5.72}
{"conformer": "4", "shape": "C3-C4-C5-S6 86°; C4-C5-S6-C7 -175°; C5-S6-C7-C8 -69°; S6 on C7 equatorial", "relative_energy_kj_per_mol": 7.27}